**Geometry and vibrations of C=CC[C@@H](c1ccccc1)c1ccc(N)cc1, C16H17N (computed, gas phase, Å, at the energy minimum)**

34
C=CC[C@@H](c1ccccc1)c1ccc(N)cc1 C16H17N
C -0.97 -1.30 3.90
N -2.55 -2.53 -3.31
H -1.80 -1.87 4.30
C -2.69 -1.04 -1.40
C -0.01 0.39 0.91
H 1.35 4.28 -1.23
H 1.02 -0.06 2.76
H -1.98 -2.68 -4.13
H 0.06 -2.32 -2.90
H -3.77 -1.04 -1.48
C -0.68 -0.34 -0.24
H 2.76 0.12 1.03
C 3.01 3.07 -0.62
C 1.08 1.31 0.41
H -1.24 -1.99 1.94
C 1.66 3.37 -0.74
C -1.93 -1.77 -2.32
H -0.77 1.02 1.39
C 0.07 -1.06 -1.17
H -0.35 2.73 -0.34
C -2.07 -0.34 -0.37
C -0.54 -1.77 -2.19
H 3.76 3.75 -1.01
C 0.48 -0.60 1.98
C 3.40 1.90 0.02
C 2.44 1.03 0.53
C 0.71 2.50 -0.23
H 1.15 -1.06 -1.10
H -0.40 -0.69 4.58
H -2.67 0.21 0.33
H 1.17 -1.31 1.52
H 4.45 1.65 0.12
H -3.47 -2.20 -3.57
C -0.65 -1.36 2.60

Vibrational wavenumbers, cm⁻¹: 22, 33, 46, 63, 69, 132, 151, 189, 213, 264, 269, 311, 331, 382, 392, 409, 416, 458, 490, 547, 550, 618, 628, 639, 656, 667, 710, 730, 741, 788, 829, 836, 845, 857, 875, 922, 935, 944, 952, 970, 972, 987, 1004, 1018, 1028, 1033, 1047, 1057, 1091, 1104, 1136, 1144, 1172, 1199, 1203, 1216, 1221, 1242, 1271, 1302, 1308, 1321, 1335, 1351, 1352, 1367, 1377, 1459, 1471, 1484, 1489, 1532, 1556, 1630, 1633, 1652, 1656, 1674, 1693, 3020, 3031, 3077, 3139, 3155, 3164, 3165, 3166, 3179, 3180, 3182, 3189, 3197, 3206, 3232, 3565, 3666
Zero-point energy: 180.4 kcal/mol
Entropy at 298.15 K (vibrations below 60 cm^-1 counted as 60): 524.0 J/(mol K)
Rotational constants (GHz): 0.593, 0.329, 0.243